**Vibrations (calculated, isolated molecules, harmonic)**

**c1ccc(SCC2CC2)cc1, C10H12S**

Harmonic vibrations (cm^-1): 35, 47, 65, 147, 193, 242, 297, 344, 404, 409, 417, 503, 624, 704, 708, 724, 758, 779, 815, 842, 858, 875, 933, 944, 990, 1001, 1006, 1017, 1045, 1050, 1078, 1092, 1119, 1123, 1139, 1172, 1194, 1201, 1224, 1261, 1272, 1306, 1342, 1410, 1463, 1473, 1475, 1513, 1516, 1622, 1632, 3042, 3096, 3142, 3147, 3169, 3179, 3185, 3194, 3201, 3209, 3228, 3241
Zero-point energy: 5.234 eV
Entropy at 298.15 K (vibrations below 60 cm^-1 counted as 60): 425.4 J/(mol K)
Rotational constants (GHz): 1.501, 0.707, 0.597

**S[C@H]1CC[C@H]1Cl, C4H7ClS**

Harmonic vibrations (cm^-1): 131, 176, 243, 303, 342, 435, 562, 690, 725, 868, 904, 932, 939, 988, 1057, 1077, 1097, 1192, 1237, 1246, 1268, 1270, 1297, 1318, 1480, 1499, 2704, 3069, 3076, 3084, 3138, 3142, 3153
Zero-point energy: 2.767 eV
Entropy at 298.15 K (vibrations below 60 cm^-1 counted as 60): 339.4 J/(mol K)
Rotational constants (GHz): 3.025, 1.999, 1.367

**S[C@H]1CC[C@@H]1Cl, C4H7ClS**

Harmonic vibrations (cm^-1): 115, 169, 213, 268, 327, 395, 516, 700, 768, 868, 890, 922, 956, 1023, 1028, 1103, 1122, 1208, 1219, 1250, 1256, 1264, 1305, 1330, 1488, 1506, 2701, 3076, 3087, 3097, 3119, 3144, 3156
Zero-point energy: 2.764 eV
Entropy at 298.15 K (vibrations below 60 cm^-1 counted as 60): 344.9 J/(mol K)
Rotational constants (GHz): 3.297, 1.618, 1.148

**c1cnc2occc2c1, C7H5NO**

Harmonic vibrations (cm^-1): 227, 246, 431, 441, 558, 588, 601, 636, 754, 776, 796, 814, 880, 883, 914, 952, 989, 1058, 1064, 1132, 1168, 1198, 1280, 1295, 1360, 1374, 1444, 1508, 1574, 1634, 1649, 3186, 3197, 3215, 3262, 3288
Zero-point energy: 2.875 eV
Entropy at 298.15 K (vibrations below 60 cm^-1 counted as 60): 324.0 J/(mol K)
Rotational constants (GHz): 4.013, 1.738, 1.213

**Sc1ccc2ccc(Cl)nc2c1, C9H6ClNS**

Harmonic vibrations (cm^-1): 89, 108, 157, 179, 257, 278, 281, 335, 395, 417, 457, 475, 590, 620, 622, 666, 673, 785, 787, 802, 852, 891, 914, 951, 960, 974, 990, 1099, 1130, 1160, 1168, 1220, 1276, 1308, 1366, 1406, 1450, 1468, 1530, 1598, 1634, 1658, 2717, 3178, 3186, 3195, 3199, 3228
Zero-point energy: 3.390 eV
Entropy at 298.15 K (vibrations below 60 cm^-1 counted as 60): 412.7 J/(mol K)
Rotational constants (GHz): 1.849, 0.366, 0.305